## Conformers (calculated, gas phase, atoms numbered as in the SMILES, hydrogens last, machine-learned potential, ±0.004 eV)

### NC(=O)c1cccc(C(=O)OC[N+](=O)[O-])c1

conformer	shape	relative energy (eV)
1	H17-N1-C2-O3 -8°; N1-C2-C4-C5 -163°; C7-C8-C9-O10 178°; C8-C9-O11-C12 177°; C9-O11-C12-N13 -80°	0.000
2	H17-N1-C2-O3 9°; N1-C2-C4-C5 160°; C7-C8-C9-O10 -7°; C8-C9-O11-C12 176°; C9-O11-C12-N13 -81°	0.008
3	H17-N1-C2-O3 -160°; N1-C2-C4-C5 19°; C7-C8-C9-O10 -4°; C8-C9-O11-C12 -178°; C9-O11-C12-N13 78°	0.032
4	H17-N1-C2-O3 -159°; N1-C2-C4-C5 20°; C7-C8-C9-O10 175°; C8-C9-O11-C12 177°; C9-O11-C12-N13 -81°	0.055

### NCCOC(=O)c1cccc(Br)c1

conformer	shape	relative energy (eV)
1	H14-N1-C2-C3 178°; N1-C2-C3-O4 65°; C2-C3-O4-C5 180°; C3-O4-C5-O6 0°; O4-C5-C7-C8 -179°	0.000
2	H14-N1-C2-C3 -58°; N1-C2-C3-O4 62°; C2-C3-O4-C5 -177°; C3-O4-C5-O6 0°; O4-C5-C7-C8 -178°	0.006
3	H14-N1-C2-C3 180°; N1-C2-C3-O4 63°; C2-C3-O4-C5 85°; C3-O4-C5-O6 1°; O4-C5-C7-C8 177°	0.009
4	H14-N1-C2-C3 -62°; N1-C2-C3-O4 -63°; C2-C3-O4-C5 176°; C3-O4-C5-O6 0°; O4-C5-C7-C8 -2°	0.012
5	H14-N1-C2-C3 -62°; N1-C2-C3-O4 -177°; C2-C3-O4-C5 -84°; C3-O4-C5-O6 -1°; O4-C5-C7-C8 180°	0.037

### NCCOC(=O)c1cccc(C=O)c1

conformer	shape	relative energy (eV)
1	H15-N1-C2-C3 177°; N1-C2-C3-O4 65°; C2-C3-O4-C5 179°; C3-O4-C5-O6 -1°; O4-C5-C7-C8 180°	0.000
2	H15-N1-C2-C3 177°; N1-C2-C3-O4 65°; C2-C3-O4-C5 -179°; C3-O4-C5-O6 -1°; O4-C5-C7-C8 1°	0.002
3	H15-N1-C2-C3 -179°; N1-C2-C3-O4 -63°; C2-C3-O4-C5 -85°; C3-O4-C5-O6 0°; O4-C5-C7-C8 3°	0.006
4	H15-N1-C2-C3 -60°; N1-C2-C3-O4 -59°; C2-C3-O4-C5 -85°; C3-O4-C5-O6 -1°; O4-C5-C7-C8 180°	0.020
5	H15-N1-C2-C3 57°; N1-C2-C3-O4 -176°; C2-C3-O4-C5 -84°; C3-O4-C5-O6 -1°; O4-C5-C7-C8 0°	0.035

### NCCOC(=O)c1cccc(N)c1

conformer	shape	relative energy (eV)
1	H14-N1-C2-C3 -62°; N1-C2-C3-O4 -62°; C2-C3-O4-C5 176°; C3-O4-C5-O6 1°; O4-C5-C7-C8 -4°	0.000
2	H14-N1-C2-C3 179°; N1-C2-C3-O4 65°; C2-C3-O4-C5 179°; C3-O4-C5-O6 0°; O4-C5-C7-C8 -1°	0.000
3	H14-N1-C2-C3 -179°; N1-C2-C3-O4 62°; C2-C3-O4-C5 85°; C3-O4-C5-O6 0°; O4-C5-C7-C8 -2°	0.006
4	H14-N1-C2-C3 -62°; N1-C2-C3-O4 -62°; C2-C3-O4-C5 176°; C3-O4-C5-O6 1°; O4-C5-C7-C8 179°	0.011
5	H14-N1-C2-C3 58°; N1-C2-C3-O4 -58°; C2-C3-O4-C5 -85°; C3-O4-C5-O6 -1°; O4-C5-C7-C8 -1°	0.014

### NCCOC(=O)c1cccc(S)c1

conformer	shape	relative energy (eV)
1	H14-N1-C2-C3 -64°; N1-C2-C3-O4 65°; C2-C3-O4-C5 -179°; C3-O4-C5-O6 0°; O4-C5-C7-C8 1°	0.000
2	H14-N1-C2-C3 56°; N1-C2-C3-O4 -62°; C2-C3-O4-C5 175°; C3-O4-C5-O6 0°; O4-C5-C7-C8 -1°	0.002
3	H14-N1-C2-C3 -178°; N1-C2-C3-O4 -62°; C2-C3-O4-C5 -85°; C3-O4-C5-O6 0°; O4-C5-C7-C8 -179°	0.009
4	H14-N1-C2-C3 59°; N1-C2-C3-O4 60°; C2-C3-O4-C5 84°; C3-O4-C5-O6 1°; O4-C5-C7-C8 -1°	0.015
5	H14-N1-C2-C3 49°; N1-C2-C3-O4 60°; C2-C3-O4-C5 -100°; C3-O4-C5-O6 -1°; O4-C5-C7-C8 1°	0.015

### NCOC(=O)c1cccc(Br)c1

conformer	shape	relative energy (eV)
1	H13-N1-C2-O3 62°; N1-C2-O3-C4 -179°; C2-O3-C4-O5 0°; O3-C4-C6-C7 179°	0.000
2	H13-N1-C2-O3 62°; N1-C2-O3-C4 179°; C2-O3-C4-O5 1°; O3-C4-C6-C7 0°	0.008
3	H13-N1-C2-O3 95°; N1-C2-O3-C4 -71°; C2-O3-C4-O5 -1°; O3-C4-C6-C7 -3°	0.067
4	H13-N1-C2-O3 -113°; N1-C2-O3-C4 -179°; C2-O3-C4-O5 0°; O3-C4-C6-C7 -179°	0.140
5	H13-N1-C2-O3 -115°; N1-C2-O3-C4 180°; C2-O3-C4-O5 0°; O3-C4-C6-C7 0°	0.142